Calculated reaction energies (isolated molecules, 298.15 K, ±3 kJ/mol)

reaction	type	heat of reaction (kJ/mol)
OCC1COCC1Cl + ClCl = OCC1C(Cl)COC1Cl + Cl	chlorination of a saturated carbon	-139.3
OCC1COCC1Cl = OCC1=CCOC1 + Cl	loss of hydrogen chloride	61.1
OCC1NC2OCCCC2CO1 + ClCl = OCC1NC2OCCC(Cl)C2CO1 + Cl	chlorination of a saturated carbon	-115.6
OCC1NC2OCCCC2CO1 = C=C1NC2OCCCC2CO1 + O	loss of water	26.4